**Computed conformers (gas phase, atoms numbered as in the SMILES, hydrogens last, from a machine-learned potential, ±0.4 kJ/mol)**

CN(C)c1cc(C2CC2)n[nH]1

conformer  shape                                ΔE (kJ/mol)
1          C1-N2-C4-C5 -17°; C5-C6-C7-C8 -148°  0.0
2          C1-N2-C4-C5 -18°; C5-C6-C7-C8 35°    0.6

CN(C)c1cc(C=O)n[nH]1

conformer  shape                                ΔE (kJ/mol)
1          C1-N2-C4-C5 -16°; C5-C6-C7-O8 0°     0.0
2          C1-N2-C4-C5 -154°; C5-C6-C7-O8 180°  17.4

CN(C)c1cc(CN)[nH]n1

conformer  shape                                                   ΔE (kJ/mol)
1          C1-N2-C4-C5 31°; C5-C6-C7-N8 153°; C6-C7-N8-H20 170°    0.0
2          C1-N2-C4-C5 -167°; C5-C6-C7-N8 -83°; C6-C7-N8-H20 -57°  7.4
3          C1-N2-C4-C5 -164°; C5-C6-C7-N8 32°; C6-C7-N8-H20 64°    9.1

CN(C)c1cc(Cc2ccccc2)[nH]n1

conformer  shape                                                 ΔE (kJ/mol)
1          C1-N2-C4-C5 32°; C5-C6-C7-C8 -149°; C6-C7-C8-C9 63°   0.0
2          C1-N2-C4-C5 30°; C5-C6-C7-C8 164°; C6-C7-C8-C9 100°   0.0
3          C1-N2-C4-C5 169°; C5-C6-C7-C8 125°; C6-C7-C8-C9 138°  0.9
4          C1-N2-C4-C5 -164°; C5-C6-C7-C8 27°; C6-C7-C8-C9 76°   3.4
5          C1-N2-C4-C5 164°; C5-C6-C7-C8 -59°; C6-C7-C8-C9 129°  4.2

CN(C)c1cc(Cc2ccccc2)n[nH]1

conformer  shape                                                  ΔE (kJ/mol)
1          C1-N2-C4-C5 9°; C5-C6-C7-C8 -67°; C6-C7-C8-C9 -57°     0.0
2          C1-N2-C4-C5 -139°; C5-C6-C7-C8 60°; C6-C7-C8-C9 62°    0.1
3          C1-N2-C4-C5 -132°; C5-C6-C7-C8 60°; C6-C7-C8-C9 -123°  0.1
4          C1-N2-C4-C5 132°; C5-C6-C7-C8 61°; C6-C7-C8-C9 -119°   0.2
5          C1-N2-C4-C5 -142°; C5-C6-C7-C8 -67°; C6-C7-C8-C9 -52°  0.2

CN(C)c1cc(S(C)(=O)=O)n[nH]1

conformer  shape                                 ΔE (kJ/mol)
1          C1-N2-C4-C5 -136°; C5-C6-S7-C8 -131°  0.0
2          C1-N2-C4-C5 -141°; C5-C6-S7-C8 -122°  0.1
3          C1-N2-C4-C5 -17°; C5-C6-S7-C8 134°    0.2